**Calculated conformers (isolated molecules, atoms numbered as in the SMILES, hydrogens last, ±0.1 kcal/mol)**

C#CC[C@H]1C=CCC[C@H]1[S@](C)=O

| conformer | shape | energy above the lowest (kcal/mol) |
| --- | --- | --- |
| 1 | C2-C3-C4-C5 56°; C8-C9-S10-C11 -77° | 0.00 |
| 2 | C2-C3-C4-C5 -62°; C8-C9-S10-C11 -74° | 0.26 |
| 3 | C2-C3-C4-C5 66°; C8-C9-S10-C11 -56° | 1.06 |
| 4 | C2-C3-C4-C5 -59°; C8-C9-S10-C11 40° | 1.91 |
| 5 | C2-C3-C4-C5 173°; C8-C9-S10-C11 -66° | 1.97 |

C#CC[C@H]1C=CCC[C@H]1[S@@](C)=O

| conformer | shape | energy above the lowest (kcal/mol) |
| --- | --- | --- |
| 1 | C2-C3-C4-C5 60°; C8-C9-S10-C11 -172° | 0.00 |
| 2 | C2-C3-C4-C5 170°; C8-C9-S10-C11 -136° | 0.35 |
| 3 | C2-C3-C4-C5 59°; C8-C9-S10-C11 -77° | 0.41 |
| 4 | C2-C3-C4-C5 151°; C8-C9-S10-C11 -165° | 0.61 |
| 5 | C2-C3-C4-C5 -63°; C8-C9-S10-C11 -167° | 1.37 |

C#CC[C@H]1C=CCC[C@@H]1[S@@](C)=O

| conformer | shape | energy above the lowest (kcal/mol) |
| --- | --- | --- |
| 1 | C2-C3-C4-C5 -62°; C8-C9-S10-C11 81° | 0.00 |
| 2 | C2-C3-C4-C5 176°; C8-C9-S10-C11 78° | 0.46 |
| 3 | C2-C3-C4-C5 62°; C8-C9-S10-C11 77° | 0.60 |
| 4 | C2-C3-C4-C5 63°; C8-C9-S10-C11 -54° | 0.75 |
| 5 | C2-C3-C4-C5 171°; C8-C9-S10-C11 157° | 0.76 |

C#CC[C@H]1C=CCC[C@H]1c1ccc(C#N)cc1

| conformer | shape | energy above the lowest (kcal/mol) |
| --- | --- | --- |
| 1 | C2-C3-C4-C5 59°; C8-C9-C10-C11 21° | 0.00 |
| 2 | C2-C3-C4-C5 175°; C8-C9-C10-C11 -100° | 0.01 |
| 3 | C2-C3-C4-C5 -62°; C8-C9-C10-C11 31° | 0.29 |
| 4 | C2-C3-C4-C5 64°; C8-C9-C10-C11 -98° | 0.51 |

C#CC[C@H]1C=CCC[C@@H]1c1ccc(C#N)cc1

| conformer | shape | energy above the lowest (kcal/mol) |
| --- | --- | --- |
| 1 | C2-C3-C4-C5 -65°; C8-C9-C10-C11 -56° | 0.00 |
| 2 | C2-C3-C4-C5 63°; C8-C9-C10-C11 -63° | 0.43 |
| 3 | C2-C3-C4-C5 170°; C8-C9-C10-C11 84° | 1.28 |
| 4 | C2-C3-C4-C5 166°; C8-C9-C10-C11 -64° | 1.66 |
| 5 | C2-C3-C4-C5 58°; C8-C9-C10-C11 -96° | 1.97 |

C#CC[C@H]1C=CCC[C@@H]1c1ccc(N)cc1

| conformer | shape | energy above the lowest (kcal/mol) |
| --- | --- | --- |
| 1 | C2-C3-C4-C5 -63°; C8-C9-C10-C11 -58°; C12-C13-N14-H30 -157° | 0.00 |
| 2 | C2-C3-C4-C5 62°; C8-C9-C10-C11 116°; C12-C13-N14-H30 155° | 0.06 |
| 3 | C2-C3-C4-C5 62°; C8-C9-C10-C11 118°; C12-C13-N14-H30 -156° | 0.09 |
| 4 | C2-C3-C4-C5 170°; C8-C9-C10-C11 -95°; C12-C13-N14-H30 -155° | 1.53 |
| 5 | C2-C3-C4-C5 166°; C8-C9-C10-C11 116°; C12-C13-N14-H30 -155° | 2.12 |